**Torsional energies (computed, isolated molecules, the rest relaxed at each angle, atoms numbered as in the SMILES, hydrogens last, ±0.1 kcal/mol)**

C/[N+]([O-])=C/c1ccc(Cl)cc1:

{"n2_c4_c5_c6_angle_degrees": -150, "energy_kcal_per_mol": 1.6}
{"n2_c4_c5_c6_angle_degrees": -120, "energy_kcal_per_mol": 5.1}
{"n2_c4_c5_c6_angle_degrees": -90, "energy_kcal_per_mol": 7.1}
{"n2_c4_c5_c6_angle_degrees": -60, "energy_kcal_per_mol": 5.0}
{"n2_c4_c5_c6_angle_degrees": -30, "energy_kcal_per_mol": 1.4}
{"n2_c4_c5_c6_angle_degrees": 0, "energy_kcal_per_mol": 0.0}
{"n2_c4_c5_c6_angle_degrees": 30, "energy_kcal_per_mol": 1.4}
{"n2_c4_c5_c6_angle_degrees": 60, "energy_kcal_per_mol": 5.0}
{"n2_c4_c5_c6_angle_degrees": 90, "energy_kcal_per_mol": 7.1}
{"n2_c4_c5_c6_angle_degrees": 120, "energy_kcal_per_mol": 5.1}
{"n2_c4_c5_c6_angle_degrees": 150, "energy_kcal_per_mol": 1.6}
{"n2_c4_c5_c6_angle_degrees": 180, "energy_kcal_per_mol": 1.6}

CSCc1ccco1:

{"c1_s2_c3_c4_angle_degrees": -150, "energy_kcal_per_mol": 2.0}
{"c1_s2_c3_c4_angle_degrees": -120, "energy_kcal_per_mol": 2.5}
{"c1_s2_c3_c4_angle_degrees": -90, "energy_kcal_per_mol": 0.9}
{"c1_s2_c3_c4_angle_degrees": -60, "energy_kcal_per_mol": 0.0}
{"c1_s2_c3_c4_angle_degrees": -30, "energy_kcal_per_mol": 1.2}
{"c1_s2_c3_c4_angle_degrees": 0, "energy_kcal_per_mol": 2.6}
{"c1_s2_c3_c4_angle_degrees": 30, "energy_kcal_per_mol": 1.2}
{"c1_s2_c3_c4_angle_degrees": 60, "energy_kcal_per_mol": 0.0}
{"c1_s2_c3_c4_angle_degrees": 90, "energy_kcal_per_mol": 0.9}
{"c1_s2_c3_c4_angle_degrees": 120, "energy_kcal_per_mol": 2.5}
{"c1_s2_c3_c4_angle_degrees": 150, "energy_kcal_per_mol": 2.0}
{"c1_s2_c3_c4_angle_degrees": 180, "energy_kcal_per_mol": 1.4}